Calculated bond lengths and angles (gas phase, atoms numbered as in the SMILES, hydrogens last):

O/N=C\[C@@]12CC[C@@H]1[C@@H](/N=C/c1cc[nH]n1)ON2:

bond	length (Å)
O1-N2	1.405
N2=C3	1.276
C3-C4	1.488
C4-C5	1.551
C5-C6	1.545
C6-C7	1.542
C7-C8	1.517
C8-N9	1.445
N9=C10	1.272
C10-C11	1.455
C11:C12	1.412
C12:C13	1.372
C13:N14	1.356
N14:N15	1.337
C8-O16	1.428
O16-N17	1.433
C7-C4	1.570
N15:C11	1.335
N17-C4	1.464
O1-H18	0.960
C3-H19	1.084
C5-H20	1.087
C5-H21	1.086
C6-H22	1.089
C6-H23	1.086
C7-H24	1.085
C8-H25	1.094
C10-H26	1.094
C12-H27	1.074
C13-H28	1.075
N14-H29	1.003
N17-H30	1.022

angle	value (degrees)
O1-N2-C3	111.3
N2-C3-C4	127.9
C3-C4-C5	118.4
C3-C4-C7	120.7
C3-C4-N17	108.6
C5-C4-C7	89.1
C5-C4-N17	112.0
C7-C4-N17	106.5
C4-C5-C6	90.5
C5-C6-C7	90.4
C6-C7-C8	114.5
C6-C7-C4	89.9
C8-C7-C4	101.2
C7-C8-N9	110.0

O/N=C\[C@@]12CC[C@@H]1[C@H](/N=C/c1cc[nH]n1)ON2:

bond	length (Å)
O1-N2	1.406
N2=C3	1.277
C3-C4	1.492
C4-C5	1.543
C5-C6	1.547
C6-C7	1.542
C7-C8	1.524
C8-N9	1.425
N9=C10	1.274
C10-C11	1.457
C11:C12	1.413
C12:C13	1.372
C13:N14	1.356
N14:N15	1.338
C8-O16	1.440
O16-N17	1.431
C7-C4	1.563
N15:C11	1.334
N17-C4	1.469
O1-H18	0.960
C3-H19	1.083
C5-H20	1.087
C5-H21	1.089
C6-H22	1.087
C6-H23	1.087
C7-H24	1.085
C8-H25	1.095
C10-H26	1.088
C12-H27	1.074
C13-H28	1.075
N14-H29	1.003
N17-H30	1.020

angle	value (degrees)
O1-N2-C3	111.2
N2-C3-C4	127.1
C3-C4-C5	116.2
C3-C4-C7	119.2
C3-C4-N17	111.0
C5-C4-C7	89.5
C5-C4-N17	112.3
C7-C4-N17	106.9
C4-C5-C6	90.3
C5-C6-C7	90.1
C6-C7-C8	115.4
C6-C7-C4	89.8
C8-C7-C4	101.5
C7-C8-N9	112.9

O/N=C/[C@]12CC[C@H]1CC2:

bond	length (Å)
O1-N2	1.406
N2=C3	1.274
C3-C4	1.475
C4-C5	1.558
C5-C6	1.549
C6-C7	1.534
C7-C8	1.549
C8-C9	1.550
C7-C4	1.581
C9-C4	1.533
O1-H10	0.959
C3-H11	1.090
C5-H12	1.088
C5-H13	1.089
C6-H14	1.089
C6-H15	1.089
C7-H16	1.087
C8-H17	1.090
C8-H18	1.087
C9-H19	1.089
C9-H20	1.087

angle	value (degrees)
O1-N2-C3	110.4
N2-C3-C4	120.7
C3-C4-C5	115.6
C3-C4-C7	122.7
C3-C4-C9	120.2
C5-C4-C7	87.6
C5-C4-C9	114.0
C7-C4-C9	90.2
C4-C5-C6	90.8
C5-C6-C7	89.6
C6-C7-C8	114.2
C6-C7-C4	90.5
C8-C7-C4	88.0
C7-C8-C9	90.7

O/N=C\[C@]12CC[C@@H]1CC2:

bond	length (Å)
O1-N2	1.407
N2=C3	1.276
C3-C4	1.504
C4-C5	1.571
C5-C6	1.590
C6-C7	1.563
C7-C8	1.563
C8-C9	1.590
C7-C4	1.492
C9-C4	1.571
O1-H10	0.959
C3-H11	1.084
C5-H12	1.088
C5-H13	1.088
C6-H14	1.087
C6-H15	1.087
C7-H16	1.095
C8-H17	1.087
C8-H18	1.087
C9-H19	1.088
C9-H20	1.088

angle	value (degrees)
O1-N2-C3	110.6
N2-C3-C4	124.5
C3-C4-C5	106.8
C3-C4-C7	113.0
C3-C4-C9	106.9
C5-C4-C7	86.9
C5-C4-C9	145.5
C7-C4-C9	86.9
C4-C5-C6	85.3
C5-C6-C7	83.8
C6-C7-C8	155.3
C6-C7-C4	89.0
C8-C7-C4	89.0
C7-C8-C9	83.8